Bond lengths and angles (calculated, gas phase, atoms numbered as in the SMILES, hydrogens last)

C[Si](C)(C)c1nncnc1C#C[C@H]1CC[C@H]2c3ncncc3[C@@H]2C1:

bond	length (Å)
C1-Si2	1.866
Si2-C3	1.857
Si2-C4	1.867
Si2-C5	1.901
C5:N6	1.339
N6:N7	1.335
N7:C8	1.327
C8:N9	1.336
N9:C10	1.330
C10-C11	1.430
C11#C12	1.209
C12-C13	1.459
C13-C14	1.554
C14-C15	1.555
C15-C16	1.513
C16-C17	1.520
C17:N18	1.316
N18:C19	1.353
C19:N20	1.330
N20:C21	1.350
C21:C22	1.374
C22-C23	1.525
C23-C24	1.513
C10:C5	1.416
C24-C13	1.570
C23-C16	1.556
C22:C17	1.397
C1-H25	1.091
C1-H26	1.092
C1-H27	1.090
C3-H28	1.089
C3-H29	1.089
C3-H30	1.091
C4-H31	1.092
C4-H32	1.091
C4-H33	1.090
C8-H34	1.081
C13-H35	1.092
C14-H36	1.091
C14-H37	1.089
C15-H38	1.089
C15-H39	1.090
C16-H40	1.095
C19-H41	1.082
C21-H42	1.082
C23-H43	1.093
C24-H44	1.090
C24-H45	1.089

angle	value (degrees)
C1-Si2-C3	110.7
C1-Si2-C4	110.8
C1-Si2-C5	108.4
C3-Si2-C4	110.5
C3-Si2-C5	107.1
C4-Si2-C5	109.2
Si2-C5-N6	115.3
Si2-C5-C10	125.6
N6-C5-C10	119.1
C5-N6-N7	120.0
N6-N7-C8	117.7
N7-C8-N9	127.3
C8-N9-C10	114.5
N9-C10-C11	118.0

C[Si](C)(C)c1nncnc1C#C[C@H]1CC[C@@H]2c3ncncc3[C@@H]2C1:

bond	length (Å)
C1-Si2	1.868
Si2-C3	1.867
Si2-C4	1.857
Si2-C5	1.901
C5:N6	1.338
N6:N7	1.336
N7:C8	1.327
C8:N9	1.336
N9:C10	1.330
C10-C11	1.430
C11#C12	1.209
C12-C13	1.460
C13-C14	1.560
C14-C15	1.527
C15-C16	1.519
C16-C17	1.516
C17:N18	1.321
N18:C19	1.348
C19:N20	1.335
N20:C21	1.346
C21:C22	1.379
C22-C23	1.523
C23-C24	1.519
C10:C5	1.416
C24-C13	1.538
C23-C16	1.587
C22:C17	1.386
C1-H25	1.090
C1-H26	1.092
C1-H27	1.091
C3-H28	1.092
C3-H29	1.089
C3-H30	1.091
C4-H31	1.091
C4-H32	1.089
C4-H33	1.089
C8-H34	1.081
C13-H35	1.092
C14-H36	1.090
C14-H37	1.088
C15-H38	1.090
C15-H39	1.093
C16-H40	1.090
C19-H41	1.082
C21-H42	1.083
C23-H43	1.089
C24-H44	1.091
C24-H45	1.093

angle	value (degrees)
C1-Si2-C3	110.9
C1-Si2-C4	110.4
C1-Si2-C5	109.1
C3-Si2-C4	110.5
C3-Si2-C5	108.6
C4-Si2-C5	107.3
Si2-C5-N6	115.4
Si2-C5-C10	125.4
N6-C5-C10	119.2
C5-N6-N7	120.0
N6-N7-C8	117.7
N7-C8-N9	127.3
C8-N9-C10	114.5
N9-C10-C11	118.0

C(=N/[C@]12CCNC[C@@H]1CCCSC2)/c1cc2ncccc2nn1:

bond	length (Å)
C1=N2	1.269
N2-C3	1.469
C3-C4	1.534
C4-C5	1.521
C5-N6	1.458
N6-C7	1.460
C7-C8	1.524
C8-C9	1.532
C9-C10	1.529
C10-C11	1.522
C11-S12	1.811
S12-C13	1.803
C1-C14	1.491
C14:C15	1.376
C15:C16	1.400
C16:N17	1.364
N17:C18	1.312
C18:C19	1.421
C19:C20	1.365
C20:C21	1.414
C21:N22	1.362
N22:N23	1.299
C8-C3	1.545
N23:C14	1.365
C13-C3	1.542
C21:C16	1.409
C1-H24	1.092
C4-H25	1.093
C4-H26	1.087
C5-H27	1.090
C5-H28	1.101
N6-H29	1.011
C7-H30	1.091
C7-H31	1.100
C8-H32	1.092
C9-H33	1.093
C9-H34	1.092
C10-H35	1.093
C10-H36	1.094
C11-H37	1.092
C11-H38	1.090
C13-H39	1.091
C13-H40	1.088
C15-H41	1.082
C18-H42	1.083
C19-H43	1.080
C20-H44	1.080

angle	value (degrees)
N2-C1-C14	132.7
C1-N2-C3	127.5
N2-C3-C4	115.3
N2-C3-C8	105.8
N2-C3-C13	105.9
C4-C3-C8	106.1
C4-C3-C13	111.5
C8-C3-C13	112.3
C3-C4-C5	111.8
C4-C5-N6	109.6
C5-N6-C7	112.1
N6-C7-C8	109.7
C7-C8-C9	112.3
C7-C8-C3	109.1